**Conformers, calculated (gas phase, atoms numbered as in the SMILES, hydrogens last, ±0.4 kJ/mol)**

CP(C)C1=C[C@@H]1c1ccc(F)cc1:

conformer: shape, ΔE (kJ/mol)
1: C1-P2-C4-C5 135°; C5-C6-C7-C8 164°, 0.00
2: C1-P2-C4-C5 -39°; C5-C6-C7-C8 -32°, 1.59
3: C1-P2-C4-C5 122°; C5-C6-C7-C8 163°, 3.81
4: C1-P2-C4-C5 137°; C5-C6-C7-C8 71°, 15.72

CP(C)[C@@H]1C=C1Cl:

1: C1-P2-C4-C5 -103°, 0.00
2: C1-P2-C4-C5 142°, 0.59
3: C1-P2-C4-C5 27°, 1.19

CP(C)[C@@H]1C=C1F:

1: C1-P2-C4-C5 -100°, 0.00
2: C1-P2-C4-C5 29°, 0.80
3: C1-P2-C4-C5 149°, 1.61

CP(C)[C@@H]1C=C1[SiH3]:

1: C1-P2-C4-C5 155°, 0.00
2: C1-P2-C4-C5 34°, 1.42
3: C1-P2-C4-C5 -77°, 3.23

CP(C)[C@@H]1C=C1c1ccc(N)cc1:

1: C1-P2-C4-C5 -97°; C5-C6-C7-C8 -2°; C9-C10-N11-H24 -157°, 0.00
2: C1-P2-C4-C5 164°; C5-C6-C7-C8 -3°; C9-C10-N11-H24 158°, 0.21
3: C1-P2-C4-C5 144°; C5-C6-C7-C8 173°; C9-C10-N11-H24 -157°, 2.09

CP(C)[C@@H]1C=C1c1ccc([N+](=O)[O-])cc1:

1: C1-P2-C4-C5 -97°; C5-C6-C7-C8 -2°; C9-C10-N11-O12 180°, 0.00
2: C1-P2-C4-C5 -75°; C5-C6-C7-C8 6°; C9-C10-N11-O12 1°, 0.56
3: C1-P2-C4-C5 144°; C5-C6-C7-C8 -7°; C9-C10-N11-O12 -179°, 2.35